Bond dissociation enthalpy by substituent (calculated, isolated molecules, 298.15 K, ±0.02 eV)

| substituent | molecule | product | bond dissociation enthalpy (eV) |
| --- | --- | --- | --- |
| hydroxy | CN(C)C1CCN(O)C1 | CN(C)[C]1CCN(O)C1 + [H] | 3.958 |
| H | CN(C)C1CCNC1 | CN(C)[C]1CCNC1 + [H] | 3.948 |
| mercapto | CN(C)C1CCN(S)C1 | CN(C)[C]1CCN(S)C1 + [H] | 3.946 |
| chloro | CN(C)C1CCN(Cl)C1 | CN(C)[C]1CCN(Cl)C1 + [H] | 3.963 |
| fluoro | CN(C)C1CCN(F)C1 | CN(C)[C]1CCN(F)C1 + [H] | 3.976 |
| acetyl | CC(=O)N1CCC(N(C)C)C1 | CC(=O)N1CC[C](N(C)C)C1 + [H] | 3.970 |
| methoxycarbonyl | COC(=O)N1CCC(N(C)C)C1 | COC(=O)N1CC[C](N(C)C)C1 + [H] | 3.972 |
| hydroxymethyl | CN(C)C1CCN(CO)C1 | CN(C)[C]1CCN(CO)C1 + [H] | 3.946 |
| ethynyl | C#CN1CCC(N(C)C)C1 | C#CN1CC[C](N(C)C)C1 + [H] | 3.939 |
| cyclopropyl | CN(C)C1CCN(C2CC2)C1 | CN(C)[C]1CCN(C2CC2)C1 + [H] | 3.955 |
| methylthio | CSN1CCC(N(C)C)C1 | CSN1CC[C](N(C)C)C1 + [H] | 3.935 |
| carboxy | CN(C)C1CCN(C(=O)O)C1 | CN(C)[C]1CCN(C(=O)O)C1 + [H] | 3.970 |
| carbamoyl | CN(C)C1CCN(C(N)=O)C1 | CN(C)[C]1CCN(C(N)=O)C1 + [H] | 3.969 |
| vinyl | C=CN1CCC(N(C)C)C1 | C=CN1CC[C](N(C)C)C1 + [H] | 3.937 |
| amino | CN(C)C1CCN(N)C1 | CN(C)[C]1CCN(N)C1 + [H] | 3.966 |
| tert-butyl | CN(C)C1CCN(C(C)(C)C)C1 | CN(C)[C]1CCN(C(C)(C)C)C1 + [H] | 3.937 |
| aminomethyl | CN(C)C1CCN(CN)C1 | CN(C)[C]1CCN(CN)C1 + [H] | 3.962 |
| bromo | CN(C)C1CCN(Br)C1 | CN(C)[C]1CCN(Br)C1 + [H] | 3.964 |
| methoxy | CON1CCC(N(C)C)C1 | CON1CC[C](N(C)C)C1 + [H] | 3.972 |
| cyano | CN(C)C1CCN(C#N)C1 | CN(C)[C]1CCN(C#N)C1 + [H] | 3.967 |
| phenyl | CN(C)C1CCN(c2ccccc2)C1 | CN(C)[C]1CCN(c2ccccc2)C1 + [H] | 3.948 |
| dimethylamino | CN(C)C1CCN(N(C)C)C1 | CN(C)[C]1CCN(N(C)C)C1 + [H] | 3.980 |
| benzyl | CN(C)C1CCN(Cc2ccccc2)C1 | CN(C)[C]1CCN(Cc2ccccc2)C1 + [H] | 3.967 |
| acetamido | CC(=O)NN1CCC(N(C)C)C1 | CC(=O)NN1CC[C](N(C)C)C1 + [H] | 3.945 |
| acetoxy | CC(=O)ON1CCC(N(C)C)C1 | CC(=O)ON1CC[C](N(C)C)C1 + [H] | 3.961 |
| isopropyl | CC(C)N1CCC(N(C)C)C1 | CC(C)N1CC[C](N(C)C)C1 + [H] | 3.961 |
| methyl | CN1CCC(N(C)C)C1 | CN1CC[C](N(C)C)C1 + [H] | 3.971 |
| nitro | CN(C)C1CCN([N+](=O)[O-])C1 | CN(C)[C]1CCN([N+](=O)[O-])C1 + [H] | 3.944 |
| ethyl | CCN1CCC(N(C)C)C1 | CCN1CC[C](N(C)C)C1 + [H] | 3.967 |
| formyl | CN(C)C1CCN(C=O)C1 | CN(C)[C]1CCN(C=O)C1 + [H] | 3.960 |
| methylsulfonyl | CN(C)C1CCN(S(C)(=O)=O)C1 | CN(C)[C]1CCN(S(C)(=O)=O)C1 + [H] | 3.940 |
| trifluoromethyl | CN(C)C1CCN(C(F)(F)F)C1 | CN(C)[C]1CCN(C(F)(F)F)C1 + [H] | 3.938 |